# Reaction enthalpies from bond strengths, computed (gas phase, 298.15 K, bond dissociation enthalpies in kJ/mol, ±2 kJ/mol)

O=C1CCCCN1c1ccccc1 + hydrogen peroxide, OO → water, O + O=C1CC(O)CCN1c1ccccc1; broken H-C in O=C1CCCCN1c1ccccc1 410, O-O in hydrogen peroxide, OO 210; formed H-O in water, O 496, C-O in O=C1CC(O)CCN1c1ccccc1 396; ΔH 620 - 892 = -272 kJ/mol

Clc1ncccc1Br + water, O → Oc1cnc(Cl)c(Br)c1 + hydrogen, [H][H]; broken C-H in Clc1ncccc1Br 478, O-H in water, O 496; formed C-O in Oc1cnc(Cl)c(Br)c1 466, H-H in hydrogen, [H][H] 435; ΔH 974 - 901 = 73 kJ/mol

COc1coc(OC(C)=O)n1 + hydrogen sulfide, S → methanethiol, CS + CC(=O)Oc1nc(O)co1; broken C-O in COc1coc(OC(C)=O)n1 245, S-H in hydrogen sulfide, S 380; formed C-S in methanethiol, CS 311, O-H in CC(=O)Oc1nc(O)co1 343; ΔH 625 - 654 = -29 kJ/mol